Electron affinities of radicals, computed (isolated molecules, 298.15 K, machine-learned potential, ±0.6 kcal/mol)

| radical | anion | electron affinity (kcal/mol) |
| --- | --- | --- |
| [NH]C(=O)CC(=O)NCc1ccc(C(F)(F)F)cc1 | [NH-]C(=O)CC(=O)NCc1ccc(C(F)(F)F)cc1 | 85.6 |
| NC(=O)[CH]C(=O)NCc1ccc(C(F)(F)F)cc1 | NC(=O)[CH-]C(=O)NCc1ccc(C(F)(F)F)cc1 | 66.1 |
| NC(=O)CC(=O)[N]Cc1ccc(C(F)(F)F)cc1 | NC(=O)CC(=O)[N-]Cc1ccc(C(F)(F)F)cc1 | 85.7 |
| [NH]C(=O)CC(=O)NCc1ccccc1 | [NH-]C(=O)CC(=O)NCc1ccccc1 | 81.9 |
| NC(=O)[CH]C(=O)NCc1ccccc1 | NC(=O)[CH-]C(=O)NCc1ccccc1 | 60.8 |
| NC(=O)CC(=O)[N]Cc1ccccc1 | NC(=O)CC(=O)[N-]Cc1ccccc1 | 79.2 |